Calculated bond lengths and angles (gas phase, atoms numbered as in the SMILES, hydrogens last):

**CP(C)[C@@H]1CC[C@H](S(C)(=O)=O)C1**

bond: length (Å)
C1-P2: 1.839
P2-C3: 1.837
P2-C4: 1.843
C4-C5: 1.530
C5-C6: 1.530
C6-C7: 1.548
C7-S8: 1.780
S8-C9: 1.768
S8=O10: 1.436
S8=O11: 1.435
C7-C12: 1.541
C12-C4: 1.533

angle: value (degrees)
C1-P2-C3: 98.7
C1-P2-C4: 99.2
C3-P2-C4: 99.2
P2-C4-C5: 113.9
P2-C4-C12: 112.8
C5-C4-C12: 102.1
C4-C5-C6: 103.8
C5-C6-C7: 104.7
C6-C7-S8: 108.8
C6-C7-C12: 106.4
S8-C7-C12: 112.9
C7-S8-C9: 104.0
C7-S8-O10: 108.3
C7-S8-O11: 108.0

**Cc1onc(N(COCCS)c2csnn2)c1OC[N+](=O)[O-]**

bond: length (Å)
C1-C2: 1.479
C2:O3: 1.341
O3:N4: 1.395
N4:C5: 1.313
C5-N6: 1.387
N6-C7: 1.465
C7-O8: 1.400
O8-C9: 1.428
C9-C10: 1.516
C10-S11: 1.810
N6-C12: 1.398
C12:C13: 1.378
C13:S14: 1.684
S14:N15: 1.663
N15:N16: 1.292
C5:C17: 1.434
C17-O18: 1.371
O18-C19: 1.382
C19-N20: 1.520
N20=O21: 1.215
N20-O22: 1.218
C17:C2: 1.357
N16:C12: 1.367

angle: value (degrees)
C1-C2-O3: 117.1
C1-C2-C17: 134.0
O3-C2-C17: 108.8
C2-O3-N4: 110.0
O3-N4-C5: 105.9
N4-C5-N6: 122.4
N4-C5-C17: 110.4
N6-C5-C17: 127.2
C5-N6-C7: 117.8
C5-N6-C12: 121.1
C7-N6-C12: 118.6
N6-C7-O8: 114.2
C7-O8-C9: 115.3
O8-C9-C10: 112.5

**FCOc1ncnc(NC[C@@H]2Cc3ccnnc3[C@@H](Cl)C2)n1**

bond: length (Å)
F1-C2: 1.366
C2-O3: 1.398
O3-C4: 1.345
C4:N5: 1.325
N5:C6: 1.338
C6:N7: 1.317
N7:C8: 1.351
C8-N9: 1.343
N9-C10: 1.447
C10-C11: 1.525
C11-C12: 1.523
C12-C13: 1.505
C13:C14: 1.382
C14:C15: 1.388
C15:N16: 1.333
N16:N17: 1.325
N17:C18: 1.335
C18-C19: 1.502
C19-Cl20: 1.804
C19-C21: 1.517
C8:N22: 1.337
N22:C4: 1.323
C21-C11: 1.523
C18:C13: 1.400

angle: value (degrees)
F1-C2-O3: 109.6
C2-O3-C4: 117.3
O3-C4-N5: 119.2
O3-C4-N22: 113.4
N5-C4-N22: 127.4
C4-N5-C6: 113.0
N5-C6-N7: 126.9
C6-N7-C8: 113.6
N7-C8-N9: 116.5
N7-C8-N22: 125.5
N9-C8-N22: 118.0
C8-N9-C10: 123.0
N9-C10-C11: 113.2
C10-C11-C12: 109.8

**FCOc1ncnc(NC[C@@H]2Cc3ccnnc3[C@H](Cl)C2)n1**

bond: length (Å)
F1-C2: 1.371
C2-O3: 1.393
O3-C4: 1.346
C4:N5: 1.326
N5:C6: 1.334
C6:N7: 1.323
N7:C8: 1.347
C8-N9: 1.343
N9-C10: 1.447
C10-C11: 1.526
C11-C12: 1.524
C12-C13: 1.503
C13:C14: 1.383
C14:C15: 1.387
C15:N16: 1.334
N16:N17: 1.325
N17:C18: 1.335
C18-C19: 1.511
C19-Cl20: 1.789
C19-C21: 1.519
C8:N22: 1.341
N22:C4: 1.321
C21-C11: 1.524
C18:C13: 1.400

angle: value (degrees)
F1-C2-O3: 110.0
C2-O3-C4: 117.4
O3-C4-N5: 113.9
O3-C4-N22: 118.5
N5-C4-N22: 127.6
C4-N5-C6: 112.6
N5-C6-N7: 127.2
C6-N7-C8: 113.8
N7-C8-N9: 116.5
N7-C8-N22: 125.0
N9-C8-N22: 118.5
C8-N9-C10: 125.2
N9-C10-C11: 114.0
C10-C11-C12: 112.2